Calculated enthalpies of isomers of C10H8 (isolated molecules, 298.15 K, ±0.2 kcal/mol)

isomer,ΔH relative to the lowest isomer listed (kcal/mol)
C#C/C=C\c1ccccc1,0.7
C#C/C=C/c1ccccc1,0.0